## Conformers of C1=C[C@@H](C2CC2)[C@@H]([C@@H]2CO2)CC1 (computed, isolated molecules, atoms numbered as in the SMILES, hydrogens last, machine-learned potential, ±0.1 kcal/mol)

conformer  shape                                 ΔE (kcal/mol)
1          C2-C3-C4-C5 -157°; C3-C7-C8-C9 -100°  0.00
2          C2-C3-C4-C5 -78°; C3-C7-C8-C9 -89°    0.10
3          C2-C3-C4-C5 -74°; C3-C7-C8-C9 160°    1.49
4          C2-C3-C4-C5 78°; C3-C7-C8-C9 -115°    3.91